# Conformers (calculated, isolated molecules, atoms numbered as in the SMILES, hydrogens last, machine-learned potential, ±0.4 kJ/mol)

## CC(=O)N[C@@H]1CN[C@H]2OCO[C@]12NC(=O)c1cccc(NO)c1

conformer  shape                                                                                                 relative energy (kJ/mol)
1          C1-C2-N4-C5 -171°; C2-N4-C5-C6 -70°; O11-C12-N13-C14 -72°; C12-N13-C14-O15 -1°; N13-C14-C16-C17 -17°  0.0
2          C1-C2-N4-C5 -168°; C2-N4-C5-C6 -71°; O11-C12-N13-C14 -72°; C12-N13-C14-O15 0°; N13-C14-C16-C17 160°   2.8
3          C1-C2-N4-C5 -169°; C2-N4-C5-C6 -71°; O11-C12-N13-C14 -74°; C12-N13-C14-O15 1°; N13-C14-C16-C17 158°   2.8
4          C1-C2-N4-C5 -172°; C2-N4-C5-C6 -70°; O11-C12-N13-C14 -72°; C12-N13-C14-O15 -2°; N13-C14-C16-C17 2°    3.0

## O=S(=O)(c1cc[nH]c1)c1ccnc2ccccc12

conformer  shape                                 relative energy (kJ/mol)
1          O1-S2-C4-C5 -172°; O1-S2-C9-C10 138°  0.0
2          O1-S2-C4-C5 32°; O1-S2-C9-C10 142°    1.3
3          O1-S2-C4-C5 162°; O1-S2-C9-C10 113°   5.2

## N[C@@](O)(CS)OC(F)(F)F

conformer  shape                                                                                         relative energy (kJ/mol)
1          H11-N1-C2-O3 58°; N1-C2-O3-H13 167°; N1-C2-C4-S5 -174°; C2-C4-S5-H16 -68°; N1-C2-O6-C7 86°    0.0
2          H11-N1-C2-O3 170°; N1-C2-O3-H13 168°; N1-C2-C4-S5 -167°; C2-C4-S5-H16 -74°; N1-C2-O6-C7 -72°  2.8
3          H11-N1-C2-O3 47°; N1-C2-O3-H13 78°; N1-C2-C4-S5 -70°; C2-C4-S5-H16 61°; N1-C2-O6-C7 80°       3.8
4          H11-N1-C2-O3 56°; N1-C2-O3-H13 -174°; N1-C2-C4-S5 51°; C2-C4-S5-H16 75°; N1-C2-O6-C7 -175°    5.7
5          H11-N1-C2-O3 -73°; N1-C2-O3-H13 -39°; N1-C2-C4-S5 -56°; C2-C4-S5-H16 -63°; N1-C2-O6-C7 -82°   7.9

## C=CS[C@@H](C=C)[N+](=O)[O-]

conformer  shape                                                                    relative energy (kJ/mol)
1          C1-C2-S3-C4 142°; C2-S3-C4-C5 176°; S3-C4-C5-C6 -118°; S3-C4-N7-O8 -78°  0.0
2          C1-C2-S3-C4 138°; C2-S3-C4-C5 -48°; S3-C4-C5-C6 -118°; S3-C4-N7-O8 101°  0.1
3          C1-C2-S3-C4 139°; C2-S3-C4-C5 167°; S3-C4-C5-C6 113°; S3-C4-N7-O8 132°   4.4
4          C1-C2-S3-C4 -148°; C2-S3-C4-C5 160°; S3-C4-C5-C6 -27°; S3-C4-N7-O8 -92°  5.3

## C[Si](C)(C)/C=C(\O)CCC(=O)O

conformer  shape                                                                                                                          relative energy (kJ/mol)
1          C1-Si2-C5-C6 -62°; C5-C6-O7-H23 -174°; C5-C6-C8-C9 109°; C6-C8-C9-C10 78°; C8-C9-C10-O11 -8°; hydrogen bond O7-H···O11 1.85 Å  0.0
2          C1-Si2-C5-C6 176°; C5-C6-O7-H23 -1°; C5-C6-C8-C9 118°; C6-C8-C9-C10 -180°; C8-C9-C10-O11 0°                                    13.4
3          C1-Si2-C5-C6 66°; C5-C6-O7-H23 2°; C5-C6-C8-C9 112°; C6-C8-C9-C10 -74°; C8-C9-C10-O11 -23°                                     13.9
4          C1-Si2-C5-C6 180°; C5-C6-O7-H23 180°; C5-C6-C8-C9 0°; C6-C8-C9-C10 -180°; C8-C9-C10-O11 -1°                                    14.9
5          C1-Si2-C5-C6 63°; C5-C6-O7-H23 2°; C5-C6-C8-C9 2°; C6-C8-C9-C10 71°; C8-C9-C10-O11 33°                                         15.0

## COC/C=C/c1cccc(C(N)=O)c1

conformer  shape                                                                                            relative energy (kJ/mol)
1          C1-O2-C3-C4 178°; O2-C3-C4-C5 -1°; C4-C5-C6-C7 168°; C9-C10-C11-N12 18°; C10-C11-N12-H25 171°    0.0
2          C1-O2-C3-C4 -70°; O2-C3-C4-C5 123°; C4-C5-C6-C7 -10°; C9-C10-C11-N12 -19°; C10-C11-N12-H25 -22°  0.4
3          C1-O2-C3-C4 -179°; O2-C3-C4-C5 1°; C4-C5-C6-C7 12°; C9-C10-C11-N12 161°; C10-C11-N12-H25 -172°   0.9
4          C1-O2-C3-C4 68°; O2-C3-C4-C5 -125°; C4-C5-C6-C7 167°; C9-C10-C11-N12 19°; C10-C11-N12-H25 22°    1.2
5          C1-O2-C3-C4 180°; O2-C3-C4-C5 0°; C4-C5-C6-C7 -13°; C9-C10-C11-N12 20°; C10-C11-N12-H25 22°      1.5